## Calculated reaction energies (isolated molecules, 298.15 K, ±3 kJ/mol)

reaction: type; heat of reaction (kJ/mol); Gibbs energy of reaction (kJ/mol)
- NCc1cccc(CCC2CC2)c1 + chlorine (ClCl) → NCc1cccc(CCC2(Cl)CC2)c1 + hydrogen chloride (Cl): chlorination of a saturated carbon; -131; -126
- NCc1cccc(CCC2CC2)c1 + nitric acid (O[N+](=O)[O-]) → NCc1ccc([N+](=O)[O-])c(CCC2CC2)c1 + water (O): nitration of the aromatic ring with nitric acid; -121; -114
- NCc1cccc(CCC2CC2)c1 + chlorine (ClCl) → NCc1cc(CCC2CC2)ccc1Cl + hydrogen chloride (Cl): chlorination of the aromatic ring; -127; -123
- NCc1cccc(CCC2CC2)c1 + methane (C) → methylamine (CN) + Cc1cccc(CCC2CC2)c1: exchange of groups with methane; 17; 7
- NCc1cccc(CCCl)c1 → C=Cc1cccc(CN)c1 + hydrogen chloride (Cl): loss of hydrogen chloride; 54; 10
- NCc1cccc(CCCl)c1 + chlorine (ClCl) → NC(Cl)c1cccc(CCCl)c1 + hydrogen chloride (Cl): chlorination of a saturated carbon; -143; -138
- NCc1cccc(CCCl)c1 + methane (C) → chloroethane (CCCl) + Cc1cccc(CN)c1: exchange of groups with methane; 12; 1
- NCc1cccc(CCCl)c1 + methane (C) → CCc1cccc(CN)c1 + chloromethane (CCl): exchange of groups with methane; 20; 14
- NCc1cccc(CC[N+](=O)[O-])c1 + chlorine (ClCl) → NCc1cc(Cl)cc(CC[N+](=O)[O-])c1 + hydrogen chloride (Cl): chlorination of the aromatic ring; -123; -121
- NCc1cccc(CC[N+](=O)[O-])c1 + 3 hydrogen ([H][H]) → NCCc1cccc(CN)c1 + 2 water (O): reduction of the nitro group with hydrogen; -430; -417
- NCc1cccc(CC[N+](=O)[O-])c1 + methane (C) → CC[N+](=O)[O-] + Cc1cccc(CN)c1: exchange of groups with methane; 14; -1
- NCc1cccc(CC[N+](=O)[O-])c1 + chlorine (ClCl) → NCc1cccc(CC(Cl)[N+](=O)[O-])c1 + hydrogen chloride (Cl): chlorination of a saturated carbon; -107; -105
- Nc1cccc(CCBr)c1 + chlorine (ClCl) → Nc1cccc(CC(Cl)Br)c1 + hydrogen chloride (Cl): chlorination of a saturated carbon; -112; -107
- Nc1cccc(CCBr)c1 + chlorine (ClCl) → Nc1cc(CCBr)ccc1Cl + hydrogen chloride (Cl): chlorination of the aromatic ring; -127; -124
- Nc1cccc(CCBr)c1 + chlorine (ClCl) → Nc1cccc(CCBr)c1Cl + hydrogen chloride (Cl): chlorination of the aromatic ring; -129; -124
- Nc1cccc(CCBr)c1 + chlorine (ClCl) → Nc1cccc(C(Cl)CBr)c1 + hydrogen chloride (Cl): chlorination of a saturated carbon; -120; -115
- Nc1cccc(CCC(F)(F)F)c1 + methane (C) → CCC(F)(F)F + Cc1cccc(N)c1: exchange of groups with methane; 10; -2
- Nc1cccc(CCC(F)(F)F)c1 + nitric acid (O[N+](=O)[O-]) → Nc1ccc([N+](=O)[O-])c(CCC(F)(F)F)c1 + water (O): nitration of the aromatic ring with nitric acid; -125; -116
- Nc1cccc(CCC(F)(F)F)c1 + chlorine (ClCl) → Nc1cccc(CC(Cl)C(F)(F)F)c1 + hydrogen chloride (Cl): chlorination of a saturated carbon; -106; -102
- Nc1cccc(CCC(F)(F)F)c1 + chlorine (ClCl) → Nc1cccc(C(Cl)CC(F)(F)F)c1 + hydrogen chloride (Cl): chlorination of a saturated carbon; -113; -109
- Nc1cccc(CCC2CC2)c1 + chlorine (ClCl) → Nc1ccc(Cl)c(CCC2CC2)c1 + hydrogen chloride (Cl): chlorination of the aromatic ring; -125; -123
- Nc1cccc(CCC2CC2)c1 + hydrogen ([H][H]) → CCCCCc1cccc(N)c1: opening of the three-membered ring with hydrogen; -150; -119
- Nc1cccc(CCC2CC2)c1 + methane (C) → methylcyclopropane (CC1CC1) + CCc1cccc(N)c1: exchange of groups with methane; 15; 4
- Nc1cccc(CCC2CC2)c1 + chlorine (ClCl) → Nc1cccc(C(Cl)CC2CC2)c1 + hydrogen chloride (Cl): chlorination of a saturated carbon; -129; -126
- Nc1cccc(CCC=O)c1 + chlorine (ClCl) → Nc1cccc(C(Cl)CC=O)c1 + hydrogen chloride (Cl): chlorination of a saturated carbon; -121; -119
- Nc1cccc(CCC=O)c1 + hydroxylamine (NO) → Nc1cccc(CCC=NO)c1 + water (O): oxime formation; -52; -46
- Nc1cccc(CCC=O)c1 + methylamine (CN) → CN=CCCc1cccc(N)c1 + water (O): imine formation with methylamine; -20; -15
- Nc1cccc(CCC=O)c1 + nitric acid (O[N+](=O)[O-]) → Nc1ccc([N+](=O)[O-])c(CCC=O)c1 + water (O): nitration of the aromatic ring with nitric acid; -131; -123
- Nc1cccc(CCCO)c1 + chlorine (ClCl) → Nc1cccc(CCCO)c1Cl + hydrogen chloride (Cl): chlorination of the aromatic ring; -130; -126
- Nc1cccc(CCCO)c1 + chlorine (ClCl) → Nc1cccc(C(Cl)CCO)c1 + hydrogen chloride (Cl): chlorination of a saturated carbon; -127; -124
- Nc1cccc(CCCO)c1 + nitric acid (O[N+](=O)[O-]) → Nc1cc(CCCO)ccc1[N+](=O)[O-] + water (O): nitration of the aromatic ring with nitric acid; -138; -131
- Nc1cccc(CCCO)c1 + chlorine (ClCl) → Nc1ccc(Cl)c(CCCO)c1 + hydrogen chloride (Cl): chlorination of the aromatic ring; -126; -123
- Nc1cccc(CCCc2ccccc2)c1 + methane (C) → CCCc1ccccc1 + Cc1cccc(N)c1: exchange of groups with methane; 17; -1
- Nc1cccc(CCCc2ccccc2)c1 + chlorine (ClCl) → Nc1cccc(CC(Cl)Cc2ccccc2)c1 + hydrogen chloride (Cl): chlorination of a saturated carbon; -130; -129
- Nc1cccc(CCCc2ccccc2)c1 + methane (C) → CCCc1cccc(N)c1 + toluene (Cc1ccccc1): exchange of groups with methane; 17; 1
- Nc1cccc(CCCc2ccccc2)c1 + nitric acid (O[N+](=O)[O-]) → Nc1cccc(CCCc2ccc([N+](=O)[O-])cc2)c1 + water (O): nitration of the aromatic ring with nitric acid; -132; -125
- Nc1cccc(CCCl)c1 + methane (C) → chloroethane (CCCl) + Cc1cccc(N)c1: exchange of groups with methane; 12; 2
- Nc1cccc(CCCl)c1 + chlorine (ClCl) → Nc1cc(CCCl)ccc1Cl + hydrogen chloride (Cl): chlorination of the aromatic ring; -127; -124
- Nc1cccc(CCCl)c1 + water (O) → Nc1cccc(CCO)c1 + hydrogen chloride (Cl): exchange of chlorine for hydroxyl; 22; 26
- Nc1cccc(CCCl)c1 + nitric acid (O[N+](=O)[O-]) → Nc1cc(CCCl)ccc1[N+](=O)[O-] + water (O): nitration of the aromatic ring with nitric acid; -135; -126
- Nc1cccc(CCS)c1 + nitric acid (O[N+](=O)[O-]) → Nc1cccc(CCS)c1[N+](=O)[O-] + water (O): nitration of the aromatic ring with nitric acid; -121; -113
- Nc1cccc(CCS)c1 + chlorine (ClCl) → Nc1cccc(CCS)c1Cl + hydrogen chloride (Cl): chlorination of the aromatic ring; -129; -125
- Nc1cccc(CCS)c1 + chlorine (ClCl) → Nc1cccc(C(Cl)CS)c1 + hydrogen chloride (Cl): chlorination of a saturated carbon; -126; -123
- Nc1cccc(CCS)c1 + nitric acid (O[N+](=O)[O-]) → Nc1cc(CCS)cc([N+](=O)[O-])c1 + water (O): nitration of the aromatic ring with nitric acid; -130; -124
- O=C(O)CCc1cccc(F)c1 + chlorine (ClCl) → O=C(O)CCc1cccc(F)c1Cl + hydrogen chloride (Cl): chlorination of the aromatic ring; -116; -112
- O=C(O)CCc1cccc(F)c1 + nitric acid (O[N+](=O)[O-]) → O=C(O)CCc1cc(F)ccc1[N+](=O)[O-] + water (O): nitration of the aromatic ring with nitric acid; -116; -109
- O=C(O)CCc1cccc(F)c1 → CCc1cccc(F)c1 + carbon dioxide (O=C=O): loss of carbon dioxide; -27; -74
- O=C(O)CCc1cccc(F)c1 + methane (C) → acetic acid (CC(=O)O) + CCc1cccc(F)c1: exchange of groups with methane; 11; -2